## Conformers, calculated (gas phase, atoms numbered as in the SMILES, hydrogens last, machine-learned potential, ±0.1 kcal/mol)

### COC(=O)[C@]1(C)[C@H](NOCCc2csnn2)N1/C=C/F

| conformer | shape | relative energy (kcal/mol) |
| --- | --- | --- |
| 1 | C1-O2-C3-O4 3°; O2-C3-C5-C6 -125°; C5-C7-N8-O9 -159°; C7-N8-O9-C10 125°; N8-O9-C10-C11 -67° | 0.00 |
| 2 | C1-O2-C3-O4 -1°; O2-C3-C5-C6 11°; C5-C7-N8-O9 78°; C7-N8-O9-C10 128°; N8-O9-C10-C11 -180°; hydrogen bond N8-H···O4 2.14 Å | 1.03 |
| 3 | C1-O2-C3-O4 -2°; O2-C3-C5-C6 10°; C5-C7-N8-O9 72°; C7-N8-O9-C10 121°; N8-O9-C10-C11 -110°; hydrogen bond N8-H···O4 2.16 Å | 1.30 |
| 4 | C1-O2-C3-O4 -1°; O2-C3-C5-C6 11°; C5-C7-N8-O9 78°; C7-N8-O9-C10 132°; N8-O9-C10-C11 180°; hydrogen bond N8-H···O4 2.13 Å | 1.60 |
| 5 | C1-O2-C3-O4 0°; O2-C3-C5-C6 -5°; C5-C7-N8-O9 -153°; C7-N8-O9-C10 -128°; N8-O9-C10-C11 -71°; hydrogen bond N8-H···O4 2.10 Å | 1.96 |

### COC(=O)[C@]1(C)[C@H](NOCCc2csnn2)N1/C=C\F

| conformer | shape | relative energy (kcal/mol) |
| --- | --- | --- |
| 1 | C1-O2-C3-O4 3°; O2-C3-C5-C6 -160°; C5-C7-N8-O9 60°; C7-N8-O9-C10 114°; N8-O9-C10-C11 -168° | 0.00 |
| 2 | C1-O2-C3-O4 0°; O2-C3-C5-C6 15°; C5-C7-N8-O9 69°; C7-N8-O9-C10 118°; N8-O9-C10-C11 -68°; hydrogen bond N8-H···O4 2.22 Å | 0.62 |
| 3 | C1-O2-C3-O4 2°; O2-C3-C5-C6 -170°; C5-C7-N8-O9 73°; C7-N8-O9-C10 126°; N8-O9-C10-C11 70° | 2.57 |
| 4 | C1-O2-C3-O4 2°; O2-C3-C5-C6 -118°; C5-C7-N8-O9 -165°; C7-N8-O9-C10 100°; N8-O9-C10-C11 -169° | 2.72 |
| 5 | C1-O2-C3-O4 3°; O2-C3-C5-C6 -137°; C5-C7-N8-O9 -140°; C7-N8-O9-C10 109°; N8-O9-C10-C11 73° | 3.58 |